Calculated enthalpies of isomers (gas phase, 298.15 K):

C7H13N (±0.8 kJ/mol)

isomer	ΔH relative to the lowest isomer listed (kJ/mol)
C1CC[C@H]2NC[C@H]2C1	0.0
C1CC[C@H]2NC[C@@H]2C1	30.1

C5H10N2O2 (±0.8 kJ/mol)

isomer	ΔH relative to the lowest isomer listed (kJ/mol)
CC(=O)N[N@]1C[C@H]1CO	0.0
CC(=O)N[N@]1C[C@@H]1CO	7.1

C6H11NO2S (±0.8 kJ/mol)

isomer	ΔH relative to the lowest isomer listed (kJ/mol)
C=CC[C@H](C[S@@](C)=O)N=O	0.0
C=CC[C@H](C[S@](C)=O)N=O	0.3

C7H6N2O (±1.9 kJ/mol)

isomer	ΔH relative to the lowest isomer listed (kJ/mol)
N#CCc1cccnc1O	0.0
CC(=O)c1ccc(C#N)[nH]1	12.9
N#Cc1ncccc1CO	57.4

C10H17N3O2S (±1.1 kJ/mol)

isomer	ΔH relative to the lowest isomer listed (kJ/mol)
C[C@H]1CC[C@]2(C(N)=O)CN[C@H](/C=N\O)S[C@H]12	0.0
C[C@H]1CC[C@]2(C(N)=O)CN[C@@H](/C=N\O)S[C@@H]12	10.1
C[C@H]1CC[C@]2(C(N)=O)CN[C@H](/C=N/O)S[C@@H]12	14.7
C[C@H]1CC[C@]2(C(N)=O)CN[C@H](/C=N\O)S[C@@H]12	15.9

C10H20O (±0.9 kJ/mol)

isomer	ΔH relative to the lowest isomer listed (kJ/mol)
CC(C)[C@@H]1CC[C@@H](CO)CC1	0.0
CC(C)[C@@H]1CC[C@H](CO)CC1	6.1

C9H13NO3 (±1 kJ/mol)

isomer	ΔH relative to the lowest isomer listed (kJ/mol)
C=CC/C=C/C(=O)OCNC(C)=O	0.0
C=CC/C=C\C(=O)OCNC(C)=O	9.0

C10H19NO (±2 kJ/mol)

isomer	ΔH relative to the lowest isomer listed (kJ/mol)
OCCN1CCC[C@H]2CCC[C@@H]21	0.0
C1C[C@H]2CCOCC[C@H]2CCN1	57.9
CC(C)(C)[C@]1(C)CC[C@@H]2N[C@@H]2O1	72.2